**Reaction thermochemistry (computed, gas phase, 298.15 K, from a machine-learned potential, ±4 kJ/mol)**

reaction	type	reaction enthalpy (kJ/mol)
Fc1ccc2nc(C(F)(F)F)[nH]c2c1 + nitric acid (O[N+](=O)[O-]) ⇌ O=[N+]([O-])c1cc(F)cc2[nH]c(C(F)(F)F)nc12 + water (O)	nitration of the aromatic ring with nitric acid	-95.7
Fc1nc2ccc(C(F)(F)F)cc2[nH]1 + chlorine (ClCl) ⇌ Fc1nc2cc(Cl)c(C(F)(F)F)cc2[nH]1 + hydrogen chloride (Cl)	chlorination of the aromatic ring	-105.3
Fc1nc2ccc(C3CC3)cc2[nH]1 + nitric acid (O[N+](=O)[O-]) ⇌ O=[N+]([O-])c1cc2nc(F)[nH]c2cc1C1CC1 + water (O)	nitration of the aromatic ring with nitric acid	-115.5
Fc1nc2ccc(Cc3ccccc3)cc2[nH]1 + chlorine (ClCl) ⇌ Fc1nc2cc(Cl)c(Cc3ccccc3)cc2[nH]1 + hydrogen chloride (Cl)	chlorination of the aromatic ring	-123.7
Fc1nc2ccc(S)cc2[nH]1 + chlorine (ClCl) ⇌ Fc1nc2c(Cl)cc(S)cc2[nH]1 + hydrogen chloride (Cl)	chlorination of the aromatic ring	-115.3
N#Cc1ccc2nc(-c3ccccc3)[nH]c2c1 + methane (C) ⇌ hydrogen cyanide (C#N) + Cc1ccc2nc(-c3ccccc3)[nH]c2c1	exchange of groups with methane	41.9
N#Cc1ccc2nc(Br)[nH]c2c1 + chlorine (ClCl) ⇌ N#Cc1cc2[nH]c(Br)nc2cc1Cl + hydrogen chloride (Cl)	chlorination of the aromatic ring	-110.3
N#Cc1ccc2nc(C(=O)O)[nH]c2c1 + nitric acid (O[N+](=O)[O-]) ⇌ N#Cc1cc2[nH]c(C(=O)O)nc2cc1[N+](=O)[O-] + water (O)	nitration of the aromatic ring with nitric acid	-93.8